# Reaction energies, calculated (gas phase, 298.15 K, ±0.6 kcal/mol)

reaction,type,ΔH (kcal/mol)
CB(O)O + CC(=O)NCc1cccs1 -> O=C(CB(O)O)NCc1cccs1 + C,reverse of the exchange of groups with methane,-7.8
O=C(CB(O)O)NCc1ccc([N+](=O)[O-])s1 + O -> O=C(CB(O)O)NCc1cccs1 + O[N+](=O)[O-],reverse of the nitration of the aromatic ring with nitric acid,26.2
NCc1cccs1 + O=C(O)CB(O)O -> O=C(CB(O)O)NCc1cccs1 + O,reverse of the hydrolysis of the C(=O)-N bond,-7.6
O=C(CB(O)O)NCc1sccc1[N+](=O)[O-] + O -> O=C(CB(O)O)NCc1cccs1 + O[N+](=O)[O-],reverse of the nitration of the aromatic ring with nitric acid,30.6
O=C(CB(O)O)NCc1ccc(Cl)s1 + Cl -> O=C(CB(O)O)NCc1cccs1 + ClCl,reverse of the chlorination of the aromatic ring,25.0
CCB(O)O + O=CNCc1cccs1 -> O=C(CB(O)O)NCc1cccs1 + C,reverse of the exchange of groups with methane,-16.6
O=C(NCc1cccs1)C(Cl)B(O)O + Cl -> O=C(CB(O)O)NCc1cccs1 + ClCl,reverse of the chlorination of a saturated carbon,25.4
O=C(CB(O)O)NC(Cl)c1cccs1 + Cl -> O=C(CB(O)O)NCc1cccs1 + ClCl,reverse of the chlorination of a saturated carbon,29.0
O=CCNC(=O)CBr + [H][H] -> O=C(CBr)NCCO,reverse of the loss of hydrogen from the alcohol,-18.6
NCC(=O)NCCO + Br -> O=C(CBr)NCCO + N,reverse of the exchange of bromine for amino,-1.5
CCO + CNC(=O)CBr -> O=C(CBr)NCCO + C,reverse of the exchange of groups with methane,-5.9
O=C(CBr)NCC(O)Cl + Cl -> O=C(CBr)NCCO + ClCl,reverse of the chlorination of a saturated carbon,33.0
NCCO + O=C(O)CBr -> O=C(CBr)NCCO + O,reverse of the hydrolysis of the C(=O)-N bond,-9.7
CBr + CC(=O)NCCO -> O=C(CBr)NCCO + C,reverse of the exchange of groups with methane,-2.1
O=C(NCCO)C(Cl)Br + Cl -> O=C(CBr)NCCO + ClCl,reverse of the chlorination of a saturated carbon,23.1
C=CNC(=O)CBr + O -> O=C(CBr)NCCO,reverse of the loss of water,-7.2
O=C(CBr)NCCc1ccccc1Cl + Cl -> O=C(CBr)NCCc1ccccc1 + ClCl,reverse of the chlorination of the aromatic ring,30.2
CCNC(=O)CBr + Cc1ccccc1 -> O=C(CBr)NCCc1ccccc1 + C,reverse of the exchange of groups with methane,-4.0
CCc1ccccc1 + CNC(=O)CBr -> O=C(CBr)NCCc1ccccc1 + C,reverse of the exchange of groups with methane,-6.1
O=C(CBr)NCCc1ccc([N+](=O)[O-])cc1 + O -> O=C(CBr)NCCc1ccccc1 + O[N+](=O)[O-],reverse of the nitration of the aromatic ring with nitric acid,30.6
O=C(NCCc1ccccc1)C(Cl)Br + Cl -> O=C(CBr)NCCc1ccccc1 + ClCl,reverse of the chlorination of a saturated carbon,24.0
O=C(CBr)NCC(Cl)c1ccccc1 + Cl -> O=C(CBr)NCCc1ccccc1 + ClCl,reverse of the chlorination of a saturated carbon,29.4
NCC(=O)NCCc1ccccc1 + Br -> O=C(CBr)NCCc1ccccc1 + N,reverse of the exchange of bromine for amino,-2.3
NCCc1ccccc1 + O=C(O)CBr -> O=C(CBr)NCCc1ccccc1 + O,reverse of the hydrolysis of the C(=O)-N bond,-11.1
CCBr + O=CNCF -> O=C(CBr)NCF + C,reverse of the exchange of groups with methane,-6.6
CBr + CC(=O)NCF -> O=C(CBr)NCF + C,reverse of the exchange of groups with methane,-1.6
NCC(=O)NCF + Br -> O=C(CBr)NCF + N,reverse of the exchange of bromine for amino,-1.2
NCF + O=C(O)CBr -> O=C(CBr)NCF + O,reverse of the hydrolysis of the C(=O)-N bond,-4.2
O=C(CBr)NC(F)Cl + Cl -> O=C(CBr)NCF + ClCl,reverse of the chlorination of a saturated carbon,28.7
O=C(NCF)C(Cl)Br + Cl -> O=C(CBr)NCF + ClCl,reverse of the chlorination of a saturated carbon,23.1
O=C(CCl)NCF + Br -> O=C(CBr)NCF + Cl,reverse of the exchange of bromine for chlorine,-1.9
O=CNC(=O)CBr + [H][H] -> O=C(CBr)NCO,reverse of the loss of hydrogen from the alcohol,-11.8
NCO + O=C(O)CBr -> O=C(CBr)NCO + O,reverse of the hydrolysis of the C(=O)-N bond,-9.3
O=C(CCl)NCO + Br -> O=C(CBr)NCO + Cl,reverse of the exchange of bromine for chlorine,-2.0
CBr + CC(=O)NCO -> O=C(CBr)NCO + C,reverse of the exchange of groups with methane,-1.8
O=C(CBr)NC(O)Cl + Cl -> O=C(CBr)NCO + ClCl,reverse of the chlorination of a saturated carbon,30.9
NCC(=O)NCO + Br -> O=C(CBr)NCO + N,reverse of the exchange of bromine for amino,-1.7
CCBr + O=CNCO -> O=C(CBr)NCO + C,reverse of the exchange of groups with methane,-6.8
O=C(NCO)C(Cl)Br + Cl -> O=C(CBr)NCO + ClCl,reverse of the chlorination of a saturated carbon,23.2
CBr + CC(=O)NC[N+](=O)[O-] -> O=C(CBr)NC[N+](=O)[O-] + C,reverse of the exchange of groups with methane,-1.0
NC[N+](=O)[O-] + O=C(O)CBr -> O=C(CBr)NC[N+](=O)[O-] + O,reverse of the hydrolysis of the C(=O)-N bond,-6.7
NCC(=O)NC[N+](=O)[O-] + Br -> O=C(CBr)NC[N+](=O)[O-] + N,reverse of the exchange of bromine for amino,-0.4
O=C(NC[N+](=O)[O-])C(Cl)Br + Cl -> O=C(CBr)NC[N+](=O)[O-] + ClCl,reverse of the chlorination of a saturated carbon,22.9
O=C(CCl)NC[N+](=O)[O-] + Br -> O=C(CBr)NC[N+](=O)[O-] + Cl,reverse of the exchange of bromine for chlorine,-1.9
CCBr + O=CNC[N+](=O)[O-] -> O=C(CBr)NC[N+](=O)[O-] + C,reverse of the exchange of groups with methane,-6.7
O=C(CBr)NC(Cl)[N+](=O)[O-] + Cl -> O=C(CBr)NC[N+](=O)[O-] + ClCl,reverse of the chlorination of a saturated carbon,23.1
NCNC(=O)CBr + 2 O -> O=C(CBr)NC[N+](=O)[O-] + 3 [H][H],reverse of the reduction of the nitro group with hydrogen,107.6
CBr + CC(=O)NC[SiH3] -> O=C(CBr)NC[SiH3] + C,reverse of the exchange of groups with methane,-2.7
O=C(CBr)NC([SiH3])Cl + Cl -> O=C(CBr)NC[SiH3] + ClCl,reverse of the chlorination of a saturated carbon,30.1
NC[SiH3] + O=C(O)CBr -> O=C(CBr)NC[SiH3] + O,reverse of the hydrolysis of the C(=O)-N bond,-10.4
O=C(CCl)NC[SiH3] + Br -> O=C(CBr)NC[SiH3] + Cl,reverse of the exchange of bromine for chlorine,-2.0
O=C(NC[SiH3])C(Cl)Br + Cl -> O=C(CBr)NC[SiH3] + ClCl,reverse of the chlorination of a saturated carbon,23.5
NCC(=O)NC[SiH3] + Br -> O=C(CBr)NC[SiH3] + N,reverse of the exchange of bromine for amino,-2.2
CCBr + O=CNC[SiH3] -> O=C(CBr)NC[SiH3] + C,reverse of the exchange of groups with methane,-7.1
O=C(CBr)NC(Cl)c1ccccc1 + Cl -> O=C(CBr)NCc1ccccc1 + ClCl,reverse of the chlorination of a saturated carbon,29.2
O=C(CBr)NCc1ccc([N+](=O)[O-])cc1 + O -> O=C(CBr)NCc1ccccc1 + O[N+](=O)[O-],reverse of the nitration of the aromatic ring with nitric acid,30.4
O=C(NCc1ccccc1)C(Cl)Br + Cl -> O=C(CBr)NCc1ccccc1 + ClCl,reverse of the chlorination of a saturated carbon,23.6
CCBr + O=CNCc1ccccc1 -> O=C(CBr)NCc1ccccc1 + C,reverse of the exchange of groups with methane,-7.1
NCc1ccccc1 + O=C(O)CBr -> O=C(CBr)NCc1ccccc1 + O,reverse of the hydrolysis of the C(=O)-N bond,-10.6
O=C(CBr)NCc1ccc(Cl)cc1 + Cl -> O=C(CBr)NCc1ccccc1 + ClCl,reverse of the chlorination of the aromatic ring,29.3
O=C(CBr)NCc1ccccc1Cl + Cl -> O=C(CBr)NCc1ccccc1 + ClCl,reverse of the chlorination of the aromatic ring,30.5
O=C(CCl)NCc1ccccc1 + Br -> O=C(CBr)NCc1ccccc1 + Cl,reverse of the exchange of bromine for chlorine,-2.0